# Calculated deprotonation enthalpies (isolated molecules, 298.15 K, from a machine-learned potential, ±0.5 kcal/mol)

## CCC(O)=CC(=O)C[N+](=O)[O-]

{"ion_formed": "CCC(O)=CC(=O)[CH-][N+](=O)[O-]", "atom": "C", "deprotonation_enthalpy_kcal_per_mol": 328.0}
{"ion_formed": "CCC([O-])=CC(=O)C[N+](=O)[O-]", "atom": "O", "deprotonation_enthalpy_kcal_per_mol": 328.9}

## CCCC(=O)C=C(O)F

{"ion_formed": "CCCC(=O)C=C([O-])F", "atom": "O", "deprotonation_enthalpy_kcal_per_mol": 325.9}

## CN(C)C(O)=CC(=O)Cc1ccc(Cl)cc1

{"ion_formed": "CN(C)C([O-])=CC(=O)Cc1ccc(Cl)cc1", "atom": "O", "deprotonation_enthalpy_kcal_per_mol": 339.2}